# Heats of reaction, computed (gas phase, 298.15 K, from a machine-learned potential, ±1.9 kJ/mol)

reaction	reaction enthalpy (kJ/mol)	ΔG (kJ/mol)
C=C(C)C=CBr + Br ⇌ CC(C)(Br)C=CBr	-59.6	-14.1
C=C(C)C=CBr + [H][H] ⇌ C=C(C)CCBr	-112.6	-77.0